Torsional energies of CO[SiH2]C(F)(F)F, calculated (isolated molecules, the rest relaxed at each angle, atoms numbered as in the SMILES, hydrogens last, ±0.4 kJ/mol):

| C1-O2-Si3-C4 angle (degrees) | energy (kJ/mol) |
| --- | --- |
| -165 | 6 |
| -150 | 6 |
| -135 | 6 |
| -120 | 6 |
| -105 | 4 |
| -90 | 2 |
| -75 | 0 |
| -60 | 0 |
| -45 | 1 |
| -30 | 3 |
| -15 | 6 |
| 0 | 6 |
| 15 | 6 |
| 30 | 3 |
| 45 | 1 |
| 60 | 0 |
| 75 | 0 |
| 90 | 2 |
| 105 | 4 |
| 120 | 6 |
| 135 | 6 |
| 150 | 6 |
| 165 | 6 |
| 180 | 6 |